## Enthalpies of homolysis (computed, isolated molecules, 298.15 K, some bonds left out, from a machine-learned potential, ±0.02 eV)

### O=C(CCl)NCCl

bond: radicals formed | enthalpy of homolysis (eV)
N-H: O=C(CCl)[N]CCl + [H] | 4.883
C-N: O=[C]CCl + [NH]CCl | 4.229
C-N: [NH]C(=O)CCl + [CH2]Cl | 4.214
C-H: O=C(CCl)N[CH]Cl + [H] | 4.110
C-H: O=C([CH]Cl)NCCl + [H] | 4.024
C-C: O=[C]NCCl + [CH2]Cl | 3.743
C-Cl: [CH2]C(=O)NCCl + [Cl] | 3.519
C-Cl: [CH2]NC(=O)CCl + [Cl] | 3.362

### COC(N)n1cncn1

C-H: COC(N)n1[c]ncn1 + [H] | 5.147
C-H: COC(N)n1cn[c]n1 + [H] | 5.133
N-H: COC([NH])n1cncn1 + [H] | 4.553
C-H: [CH2]OC(N)n1cncn1 + [H] | 4.256
C-N: CO[CH]N + C1=NC=N[N]1 | 4.132
C-H: CO[C](N)n1cncn1 + [H] | 4.014
C-O: [CH3] + NC([O])n1cncn1 | 3.833
C-N: CO[CH]n1cncn1 + [NH2] | 3.812
C-O: C[O] + N[CH]n1cncn1 | 3.581

### COc1ccc(C2C=COC2)cc1

C-H: COc1ccc(C2[C]=COC2)cc1 + [H] | 5.149
C-H: COc1ccc(C2C=[C]OC2)cc1 + [H] | 5.028
C-H: COc1c[c]c(C2C=COC2)cc1 + [H] | 4.873
C-H: COc1[c]cc(C2C=COC2)cc1 + [H] | 4.872
C-O: C[O] + [c]1ccc(C2C=COC2)cc1 | 4.414
C-H: [CH2]Oc1ccc(C2C=COC2)cc1 + [H] | 4.229
C-H: COc1ccc(C2[CH]OC=C2)cc1 + [H] | 4.081
C-C: COc1cc[c]cc1 + [CH]1C=COC1 | 3.742
C-H: COc1ccc([C]2C=COC2)cc1 + [H] | 3.228
C-O: [CH3] + [O]c1ccc(C2C=COC2)cc1 | 2.775

### C#CCC(C(=O)O)c1ccc([N+](=O)[O-])cc1

C-H: [C]#CCC(C(=O)O)c1ccc([N+](=O)[O-])cc1 + [H] | 5.794
C-C: [C]#C + [CH2]C(C(=O)O)c1ccc([N+](=O)[O-])cc1 | 5.450
C-H: C#CCC(C(=O)O)c1c[c]c([N+](=O)[O-])cc1 + [H] | 5.015
C-H: C#CCC(C(=O)O)c1[c]cc([N+](=O)[O-])cc1 + [H] | 4.935
O-H: C#CCC(C([O])=O)c1ccc([N+](=O)[O-])cc1 + [H] | 4.818
C-O: C#CCC([C]=O)c1ccc([N+](=O)[O-])cc1 + [OH] | 4.763
C-C: C#CC[CH]C(=O)O + O=[N+]([O-])c1cc[c]cc1 | 4.200
C-H: C#C[CH]C(C(=O)O)c1ccc([N+](=O)[O-])cc1 + [H] | 3.913
C-H: C#CC[C](C(=O)O)c1ccc([N+](=O)[O-])cc1 + [H] | 3.764
C-C: C#CC[CH]c1ccc([N+](=O)[O-])cc1 + O=[C]O | 3.440
C-C: C#C[CH2] + O=C(O)[CH]c1ccc([N+](=O)[O-])cc1 | 2.710

### CC(C)OCC1CCC1

C-H: [CH2]C(C)OCC1CCC1 + [H] | 4.425
C-H: CC(C)OCC1[CH]CC1 + [H] | 4.354
C-H: CC(C)OCC1C[CH]C1 + [H] | 4.330
C-H: CC(C)OC[C]1CCC1 + [H] | 4.319
C-H: C[C](C)OCC1CCC1 + [H] | 4.115
C-H: CC(C)O[CH]C1CCC1 + [H] | 4.029
C-C: [CH2]OC(C)C + [CH]1CCC1 | 3.768
C-C: [CH3] + C[CH]OCC1CCC1 | 3.725
C-O: C[CH]C + [O]CC1CCC1 | 3.717
C-O: CC(C)[O] + [CH2]C1CCC1 | 3.704

### O=C(CC1CC1)OP(=O)(O)O

O-P: O=C(CC1CC1)O[P](=O)O + [OH] | 5.351
O-H: [O]P(=O)(O)OC(=O)CC1CC1 + [H] | 5.037
O-P: [O]C(=O)CC1CC1 + O=[P](O)O | 4.797
C-H: O=C(CC1[CH]C1)OP(=O)(O)O + [H] | 4.730
C-H: O=C(C[C]1CC1)OP(=O)(O)O + [H] | 4.655
C-O: O=[C]CC1CC1 + [O]P(=O)(O)O | 4.415
C-C: [CH2]C(=O)OP(=O)(O)O + [CH]1CC1 | 4.117
C-C: O=[C]OP(=O)(O)O + [CH2]C1CC1 | 4.059
C-H: O=C([CH]C1CC1)OP(=O)(O)O + [H] | 3.870

### CC(CC(=O)O)CC(C)(C)C

C-O: CC(C[C]=O)CC(C)(C)C + [OH] | 4.741
O-H: CC(CC([O])=O)CC(C)(C)C + [H] | 4.732
C-H: [CH2]C(C)(C)CC(C)CC(=O)O + [H] | 4.404
C-H: [CH2]C(CC(=O)O)CC(C)(C)C + [H] | 4.384
C-H: CC([CH]C(C)(C)C)CC(=O)O + [H] | 4.240
C-H: C[C](CC(=O)O)CC(C)(C)C + [H] | 4.129
C-C: [CH2]C(C)CC(C)(C)C + O=[C]O | 4.038
C-H: CC([CH]C(=O)O)CC(C)(C)C + [H] | 4.023
C-C: [CH3] + CC(C)(C)C[CH]CC(=O)O | 3.751
C-C: C[CH]CC(=O)O + [CH2]C(C)(C)C | 3.728
C-C: C[C](C)CC(C)CC(=O)O + [CH3] | 3.680
C-C: [CH2]C(C)CC(=O)O + C[C](C)C | 3.658
C-C: C[CH]CC(C)(C)C + [CH2]C(=O)O | 3.578

### COP(=O)(OC)C(C)CCN(C)C

O-P: C[O] + CO[P](=O)C(C)CCN(C)C | 4.754
C-H: [CH2]C(CCN(C)C)P(=O)(OC)OC + [H] | 4.399
C-H: [CH2]OP(=O)(OC)C(C)CCN(C)C + [H] | 4.291
C-H: COP(=O)(OC)C(C)[CH]CN(C)C + [H] | 4.214
C-H: [CH2]N(C)CCC(C)P(=O)(OC)OC + [H] | 4.088
C-H: COP(=O)(OC)[C](C)CCN(C)C + [H] | 4.042
C-H: COP(=O)(OC)C(C)C[CH]N(C)C + [H] | 4.016
C-P: CO[P](=O)OC + C[CH]CCN(C)C | 3.940
C-C: C[CH]P(=O)(OC)OC + [CH2]CN(C)C | 3.806
C-C: COP(=O)([CH]CCN(C)C)OC + [CH3] | 3.729
C-C: [CH2]C(C)P(=O)(OC)OC + [CH2]N(C)C | 3.541
C-N: [CH2]CC(C)P(=O)(OC)OC + C[N]C | 3.503
C-N: C[N]CCC(C)P(=O)(OC)OC + [CH3] | 3.444
C-O: [CH3] + COP([O])(=O)C(C)CCN(C)C | 3.312